Calculated positions (nm), relaxed molecules. Atoms in the order of the SMILES, hydrogens last

## N#Cc1ccc(CCl)o1

atom x y z
N1 -0.3266 -0.0095 0.2278
C2 -0.2241 -0.0103 0.1739
C3 -0.0973 -0.0118 0.1106
C4 0.0266 -0.0434 0.1574
C5 0.1152 -0.0246 0.0474
C6 0.0386 0.0168 -0.0570
C7 0.0703 0.0505 -0.1969
Cl8 0.0250 -0.0823 -0.3085
O9 -0.0919 0.0255 -0.0201
H10 0.0500 -0.0755 0.2572
H11 0.2215 -0.0404 0.0456
H12 0.1770 0.0665 -0.2079
H13 0.0159 0.1385 -0.2296

## C[C@@H](CN)c1ccco1

atom x y z
C1 -0.1332 0.1017 -0.1451
C2 -0.0868 -0.0134 -0.0562
C3 -0.0100 -0.1171 -0.1379
N4 0.0227 -0.2331 -0.0555
C5 -0.0043 0.0354 0.0577
C6 -0.0141 0.0229 0.1925
C7 0.0997 0.0898 0.2484
C8 0.1701 0.1375 0.1432
O9 0.1086 0.1055 0.0259
H10 -0.1911 0.1741 -0.0881
H11 -0.1952 0.0643 -0.2265
H12 -0.0476 0.1534 -0.1884
H13 -0.1733 -0.0636 -0.0124
H14 -0.0736 -0.1505 -0.2200
H15 0.0776 -0.0680 -0.1822
H16 0.0816 -0.2048 0.0218
H17 0.0752 -0.3008 -0.1092
H18 -0.0928 -0.0282 0.2452
H19 0.1251 0.1008 0.3523
H20 0.2612 0.1938 0.1346

C2 [C@@H]: H13, C3, C5 clockwise seen from C1